# Computed enthalpies of homolysis (gas phase, 298.15 K, some bonds left out, machine-learned potential, ±0.4 kcal/mol)

## COC(=O)OCC=O

| bond | radicals formed | enthalpy of homolysis (kcal/mol) |
| --- | --- | --- |
| C-O | COC([O])=O + [CH2]C=O | 80.0 |
| C-C | [CH2]OC(=O)OC + formyl radical, [CH]=O | 81.0 |
| C-H | COC(=O)O[CH]C=O + hydrogen atom, [H] | 88.4 |
| C-O | methyl radical, [CH3] + [O]C(=O)OCC=O | 89.3 |
| C-H | COC(=O)OC[C]=O + hydrogen atom, [H] | 89.5 |
| C-H | [CH2]OC(=O)OCC=O + hydrogen atom, [H] | 100.2 |
| C-O | CO[C]=O + [O]CC=O | 102.0 |
| C-O | methoxy radical, C[O] + O=[C]OCC=O | 103.9 |

## CP(C)CP(C)C1CC1

| bond | radicals formed | enthalpy of homolysis (kcal/mol) |
| --- | --- | --- |
| C-P | C[P]C + [CH2]P(C)C1CC1 | 69.7 |
| C-P | [CH2]P(C)C + C[P]C1CC1 | 70.0 |
| C-P | methyl radical, [CH3] + C[P]CP(C)C1CC1 | 73.6 |
| C-P | CP(C)C[P]C1CC1 + methyl radical, [CH3] | 74.1 |
| C-P | C[P]CP(C)C + [CH]1CC1 | 82.6 |
| C-H | CP(C)[CH]P(C)C1CC1 + hydrogen atom, [H] | 93.6 |
| C-H | [CH2]P(CP(C)C)C1CC1 + hydrogen atom, [H] | 97.7 |
| C-H | [CH2]P(C)CP(C)C1CC1 + hydrogen atom, [H] | 98.2 |
| C-H | CP(C)CP(C)[C]1CC1 + hydrogen atom, [H] | 101.1 |
| C-H | CP(C)CP(C)C1[CH]C1 + hydrogen atom, [H] | 108.5 |

## C#CC=CC=C=O

| bond | radicals formed | enthalpy of homolysis (kcal/mol) |
| --- | --- | --- |
| C-H | C#CC=C[C]=C=O + hydrogen atom, [H] | 96.0 |
| C-H | C#C[C]=CC=C=O + hydrogen atom, [H] | 104.1 |
| C-H | C#CC=[C]C=C=O + hydrogen atom, [H] | 109.0 |
| C-C | [CH]=CC#C + [CH]=C=O | 111.4 |
| C-H | [C]#CC=CC=C=O + hydrogen atom, [H] | 125.2 |
| C-C | [C]#C + [CH]=CC=C=O | 141.3 |

## O=C(O)CNCC1CC1

| bond | radicals formed | enthalpy of homolysis (kcal/mol) |
| --- | --- | --- |
| C-N | [CH2]C(=O)O + [NH]CC1CC1 | 79.2 |
| C-H | O=C(O)[CH]NCC1CC1 + hydrogen atom, [H] | 79.4 |
| C-N | [NH]CC(=O)O + [CH2]C1CC1 | 81.0 |
| C-C | O=[C]O + [CH2]NCC1CC1 | 85.2 |
| C-H | O=C(O)CN[CH]C1CC1 + hydrogen atom, [H] | 92.0 |
| C-C | [CH2]NCC(=O)O + [CH]1CC1 | 92.0 |
| N-H | O=C(O)C[N]CC1CC1 + hydrogen atom, [H] | 95.5 |
| C-H | O=C(O)CNC[C]1CC1 + hydrogen atom, [H] | 107.3 |
| C-O | O=[C]CNCC1CC1 + hydroxyl radical, [OH] | 108.3 |
| C-H | O=C(O)CNCC1[CH]C1 + hydrogen atom, [H] | 109.1 |

## O=C(O)NO

| bond | radicals formed | enthalpy of homolysis (kcal/mol) |
| --- | --- | --- |
| N-O | [NH]C(=O)O + hydroxyl radical, [OH] | 68.2 |
| O-H | [O]NC(=O)O + hydrogen atom, [H] | 76.5 |
| C-N | O=[C]O + [NH]O | 79.8 |
| N-H | O=C(O)[N]O + hydrogen atom, [H] | 85.1 |

## CC(C)C1CCOC1=O

| bond | radicals formed | enthalpy of homolysis (kcal/mol) |
| --- | --- | --- |
| C-C | isopropyl radical, C[CH]C + O=C1[CH]CCO1 | 83.4 |
| C-C | methyl radical, [CH3] + C[CH]C1CCOC1=O | 88.3 |
| C-H | CC(C)[C]1CCOC1=O + hydrogen atom, [H] | 91.7 |
| C-H | C[C](C)C1CCOC1=O + hydrogen atom, [H] | 97.0 |
| C-H | CC(C)C1C[CH]OC1=O + hydrogen atom, [H] | 97.1 |
| C-H | CC(C)C1[CH]COC1=O + hydrogen atom, [H] | 98.4 |
| C-H | [CH2]C(C)C1CCOC1=O + hydrogen atom, [H] | 101.3 |

## COCCCCl

| bond | radicals formed | enthalpy of homolysis (kcal/mol) |
| --- | --- | --- |
| C-O | methyl radical, [CH3] + [O]CCCCl | 84.1 |
| C-Cl | [CH2]CCOC + chlorine atom, [Cl] | 85.8 |
| C-O | methoxy radical, C[O] + [CH2]CCCl | 86.9 |
| C-C | [CH2]OC + [CH2]CCl | 87.2 |
| C-C | [CH2]COC + [CH2]Cl | 90.1 |
| C-H | CO[CH]CCCl + hydrogen atom, [H] | 95.5 |
| C-H | [CH2]OCCCCl + hydrogen atom, [H] | 96.6 |
| C-H | COCC[CH]Cl + hydrogen atom, [H] | 98.2 |
| C-H | COC[CH]CCl + hydrogen atom, [H] | 99.6 |

## FCNCS

| bond | radicals formed | enthalpy of homolysis (kcal/mol) |
| --- | --- | --- |
| C-S | [CH2]NCF + sulfanyl radical, [SH] | 69.7 |
| C-N | [NH]CF + [CH2]S | 80.4 |
| S-H | FCNC[S] + hydrogen atom, [H] | 88.3 |
| C-H | FCN[CH]S + hydrogen atom, [H] | 91.5 |
| C-N | [CH2]F + [NH]CS | 91.9 |
| C-H | F[CH]NCS + hydrogen atom, [H] | 99.8 |
| N-H | FC[N]CS + hydrogen atom, [H] | 100.5 |
| C-F | fluorine atom, [F] + [CH2]NCS | 111.3 |